Reaction energies (computed, gas phase, 298.15 K, from a machine-learned potential, ±1 kcal/mol):

reaction: ΔH (kcal/mol)
CC(=O)NCNS(=O)(=O)c1cccc(C(N)=O)c1 + O[N+](=O)[O-] (nitric acid) ⇌ CC(=O)NCNS(=O)(=O)c1cc(C(N)=O)ccc1[N+](=O)[O-] + O (water): -21.9
CC(=O)NCNS(=O)(=O)c1cccc(C(N)=O)c1 + O (water) ⇌ CC(=O)O (acetic acid) + NCNS(=O)(=O)c1cccc(C(N)=O)c1: 9.9
CC(=O)NCNS(=O)(=O)c1cccc(C(N)=O)c1 + O[N+](=O)[O-] (nitric acid) ⇌ CC(=O)NCNS(=O)(=O)c1cc(C(N)=O)cc([N+](=O)[O-])c1 + O (water): -25.6
CC(=O)NCNS(=O)(=O)c1cccc(C(N)=O)c1 + C (methane) ⇌ CC(=O)NCNS(=O)(=O)c1cccc(C)c1 + NC=O (formamide): 10.3
CC(=O)NCNS(=O)(=O)c1cccc(C(N)=O)c1 + ClCl (chlorine) ⇌ CC(=O)NCNS(=O)(=O)c1cccc(C(N)=O)c1Cl + Cl (hydrogen chloride): -21.2
CC(=O)NCNS(=O)(=O)c1cccc(C(N)=O)c1 + ClCl (chlorine) ⇌ CC(=O)NCNS(=O)(=O)c1ccc(Cl)c(C(N)=O)c1 + Cl (hydrogen chloride): -27.0
CC(=O)NCNS(=O)(=O)c1cccc(C(N)=O)c1 + ClCl (chlorine) ⇌ CC(=O)NC(Cl)NS(=O)(=O)c1cccc(C(N)=O)c1 + Cl (hydrogen chloride): -27.3
CC(=O)NCNS(=O)(=O)c1cccc(C(N)=O)c1 + O (water) ⇌ CC(=O)NCNS(=O)(=O)c1cccc(C(=O)O)c1 + N (ammonia): 1.9